Geometry (calculated, gas phase, Å, at the energy minimum):

20
C8H8O4
H 1.7275 2.1518 3.4638
O -1.2877 0.5687 -0.7860
C 1.2973 -0.6413 0.1691
H -1.9428 -2.4086 -1.9556
H 1.9531 1.3730 -0.0342
C -2.5232 0.7479 -1.3350
O 2.6505 0.2978 2.5555
O 1.3013 2.0743 2.5999
H -3.9129 -0.5480 -2.3824
H 0.5047 -2.2862 -0.7825
H -2.9323 1.7371 -1.2512
C 1.2907 0.7930 0.6178
C -1.9451 -1.3744 -1.6605
H 0.3027 1.2289 0.5401
C 0.3205 -1.2531 -0.5199
O 2.4390 -1.3404 0.4133
C -0.9419 -0.7384 -0.9891
C -2.9716 -0.4052 -1.8829
H 2.8488 -0.9681 1.2087
C 1.8215 0.9910 2.0113

Structure: O=C(O)C/C(O)=C\c1ccco1

20
C8H8O3S
C -1.2279 1.8273 0.7968
H 1.0861 -0.7004 1.4003
H -0.7866 -0.6829 -2.0738
H -0.1211 -2.9215 -0.7016
C 0.3370 -0.2158 0.7898
C 0.6335 -2.1311 -0.7696
H 1.4555 -2.3916 -0.1111
C -1.4882 2.9521 1.6216
C -0.2376 1.0146 1.2992
O -0.9410 -0.3234 -1.1869
C 0.0165 -0.8207 -0.3648
S 0.3616 1.6485 2.7907
C 1.0948 -2.1315 -2.2020
H -0.6920 3.7203 3.5255
C -0.7013 2.9863 2.7383
H -2.2289 3.7037 1.3967
H -1.7401 1.6151 -0.1260
O 0.4769 -1.6358 -3.1164
H 2.4473 -2.7433 -3.3268
O 2.2554 -2.7700 -2.3798

Structure: O=C(O)C/C(O)=C/c1cccs1

19
C6H8O5
C -0.6596 1.1500 0.2252
O 1.6382 -1.9982 1.9292
H -0.6401 -1.3630 2.4567
O 0.1809 2.1125 -2.5238
H 2.4579 -2.3079 1.5205
H -1.2707 -1.4682 0.8142
H -0.2252 1.0098 2.2504
C 0.8237 -1.6261 0.9389
C -0.9319 0.5485 -1.1247
C 0.1761 0.9993 -2.0593
H -0.9944 -0.5329 -1.0709
C -0.4777 -1.0477 1.4300
O 1.1643 0.1400 -2.2901
C -0.4489 0.4572 1.3492
O 1.1399 -1.7355 -0.2261
H -1.8645 0.9540 -1.5163
H -0.5134 2.8333 -0.6504
H 1.0785 -0.6323 -1.7052
O -0.6331 2.5072 0.2524

Structure: O=C(O)C/C=C(/O)CC(=O)O

19
C6H8O5
C 0.2054 -0.1975 2.8562
H 0.5095 1.0870 -2.5498
H -1.8338 -0.6341 -4.4180
H -0.1693 -1.2120 4.3719
O -0.1769 1.6804 0.6488
O -1.4847 0.0833 -3.8745
H 1.4825 -1.1248 1.4167
H 1.9485 0.4940 1.9403
O -0.6078 0.6481 3.1512
C 0.4179 0.4692 0.4554
H -0.4772 1.7144 1.5687
H 0.9545 -1.0401 -0.8757
C 0.4445 -0.0970 -0.7515
C -0.8190 -0.5054 -2.8582
O -0.7396 -1.7002 -2.7455
H -0.9731 1.2318 -1.6495
C -0.2041 0.5193 -1.9453
C 1.1015 -0.1354 1.6491
O 0.4211 -1.2809 3.6097

Structure: O=C(O)C/C=C(\O)CC(=O)O

26
C9H14O3
C 0.8342 -0.5901 -1.4690
O -0.6519 1.9356 3.9302
C -0.9541 0.7078 1.8655
H 2.8589 -0.0671 1.7401
H -1.1785 -1.1069 -0.8038
H -0.0531 -2.4471 -0.5061
O 2.6275 0.1231 0.8274
C 0.3047 -0.5158 -2.9178
H -1.5471 -0.2038 1.9930
H 0.2783 -2.7015 -2.9801
H -1.3042 1.1597 0.9399
H -0.4368 0.2790 -3.0137
C 1.2909 0.4216 0.7646
O -2.6272 2.0246 2.8797
H 1.8058 -1.0853 -1.4508
H -0.0815 1.1785 -0.6850
H -1.3612 -2.0420 -3.1163
H 0.9579 0.1907 2.8105
C -1.3461 1.6150 3.0033
C -0.3758 -1.8826 -2.6856
H 1.6220 1.3721 -1.0862
C 0.5099 0.4158 1.8489
H -2.8095 2.5730 3.6529
H 1.0284 -0.4276 -3.7250
C -0.2826 -1.6145 -1.1670
C 0.8908 0.6879 -0.6496

Structure: O=C(O)C/C=C(/O)CC1CCC1

22
C7H10O5
C 2.3018 0.0752 -0.8028
H 0.3920 1.4068 0.3580
O 0.3567 0.0071 -2.2511
C 0.6356 -0.6119 0.9573
H -1.9329 1.4941 -0.0093
C 1.7061 -0.8660 0.1966
C 1.5356 0.1948 -2.0989
O -2.3583 -0.6569 2.2235
O 0.2237 -1.5614 1.8394
O 2.3342 0.6036 -3.1067
H -1.4662 -0.0582 -0.6499
H 2.1677 -1.8377 0.3052
H -0.6298 -1.2958 2.2113
C -1.5393 0.5174 0.2735
H 2.3712 1.0957 -0.4153
C -0.1607 0.6594 0.9222
O -3.7966 -0.0560 0.6305
C -2.5658 -0.1275 1.1543
H -0.2746 1.0377 1.9407
H 3.3220 -0.2143 -1.0451
H -4.3867 -0.5095 1.2460
H 1.7641 0.7036 -3.8794

Structure: O=C(O)C/C=C(/O)CCC(=O)O